**Enthalpies of homolysis of Cc1nc(Cl)co1 (calculated, isolated molecules, 298.15 K, machine-learned potential, ±1.8 kJ/mol)**

| bond | radicals formed | enthalpy of homolysis (kJ/mol) |
| --- | --- | --- |
| C-C | methyl radical, [CH3] + Clc1co[c]n1 | 480 |
| C-Cl | Cc1n[c]co1 + chlorine atom, [Cl] | 420 |
| C-H | [CH2]c1nc(Cl)co1 + hydrogen atom, [H] | 378 |
| C-H | Cc1nc(Cl)[c]o1 + hydrogen atom, [H] | 514 |